**Reaction thermochemistry (calculated, gas phase, 298.15 K, ±0.7 kcal/mol)**

| reaction | ΔH (kcal/mol) |
| --- | --- |
| N#CC1CC(C(=O)O)C(=O)O1 + chlorine, ClCl → N#CC1OC(=O)C(C(=O)O)C1Cl + hydrogen chloride, Cl | -24.9 |